Heats of reaction (calculated, isolated molecules, 298.15 K, machine-learned potential, ±0.7 kcal/mol)

reaction: reaction enthalpy (kcal/mol) | Gibbs energy of reaction (kcal/mol) | log10 K
- O=C(O)C=CC(O)Br = C=CC(O)Br + carbon dioxide, O=C=O: -5.1 | -15.5 | 11.4
- O=C(O)C=CC(O)Br + hydrogen chloride, Cl = O=C(O)C=CC(O)Cl + hydrogen bromide, Br: 1.9 | 1.8 | -1.4
- O=C(O)C=CC(O)C(F)(F)F + bromine, BrBr = O=C(O)C(Br)C(Br)C(O)C(F)(F)F: -22.1 | -9.9 | 7.3
- O=C(O)C=CC(O)C(F)(F)F + hydrogen bromide, Br = O=C(O)C(Br)CC(O)C(F)(F)F: -14.9 | -4.0 | 2.9
- O=C(O)C=CC(O)OC(F)(F)F + hydrogen chloride, Cl = O=C(O)C(Cl)CC(O)OC(F)(F)F: -12.4 | -1.2 | 0.9
- O=C(O)C=CC(O)OC(F)(F)F + bromine, BrBr = O=C(O)C(Br)C(Br)C(O)OC(F)(F)F: -22.3 | -10.2 | 7.4
- O=CC=CC(O)C(=O)O + water, O = O=CC(O)CC(O)C(=O)O: -10.8 | -0.3 | 0.2
- O=CC=CC(O)C(=O)O + bromine, BrBr = O=CC(Br)C(Br)C(O)C(=O)O: -24.1 | -13.8 | 10.1